# Computed reaction enthalpies from bond strengths (gas phase, 298.15 K, bond dissociation enthalpies in kJ/mol, ±2 kJ/mol)

C#Cc1cccc(OCO)c1 + BrBr (bromine) → OCOc1cccc(Br)c1 + C#CBr (bromoacetylene); broken C-C in C#Cc1cccc(OCO)c1 583.2, Br-Br in BrBr (bromine) 192.5; formed C-Br in OCOc1cccc(Br)c1 342.6, C-Br in C#CBr (bromoacetylene) 398.6; ΔH 775.7 - 741.2 = 34.5 kJ/mol